## Electron affinities of radicals, computed (gas phase, 298.15 K, from a machine-learned potential, ±0.5 kcal/mol)

| radical | anion | electron affinity (kcal/mol) |
| --- | --- | --- |
| NCn1ncc([O])n1 | NCn1ncc([O-])n1 | 56.7 |
| NCn1nccc1C[O] | NCn1nccc1C[O-] | 62.9 |